Bond strengths (calculated, isolated molecules, 298.15 K, ±3 kJ/mol):

O=C(O)C(Cc1ccc([N+](=O)[O-])cc1)C(F)F:

bond  radicals formed                                                bond dissociation enthalpy (kJ/mol)
C-F   O=C(O)C([CH]F)Cc1ccc([N+](=O)[O-])cc1 + fluorine atom, [F]     505.5
C-H   O=C(O)C(Cc1c[c]c([N+](=O)[O-])cc1)C(F)F + hydrogen atom, [H]   483.9
C-H   O=C(O)C(Cc1[c]cc([N+](=O)[O-])cc1)C(F)F + hydrogen atom, [H]   474.3
O-H   [O]C(=O)C(Cc1ccc([N+](=O)[O-])cc1)C(F)F + hydrogen atom, [H]   467.8
C-O   O=[C]C(Cc1ccc([N+](=O)[O-])cc1)C(F)F + hydroxyl radical, [OH]  462.1
C-C   [CH2]C(C(=O)O)C(F)F + O=[N+]([O-])c1cc[c]cc1                   438.5
C-H   O=C(O)C(Cc1ccc([N+](=O)[O-])cc1)[C](F)F + hydrogen atom, [H]   429.1
C-H   O=C(O)[C](Cc1ccc([N+](=O)[O-])cc1)C(F)F + hydrogen atom, [H]   395.6
C-C   O=[C]O + O=[N+]([O-])c1ccc(C[CH]C(F)F)cc1                      381.8
C-H   O=C(O)C([CH]c1ccc([N+](=O)[O-])cc1)C(F)F + hydrogen atom, [H]  377.3
C-C   O=C(O)[CH]Cc1ccc([N+](=O)[O-])cc1 + F[CH]F                     362.8
C-C   O=C(O)[CH]C(F)F + [CH2]c1ccc([N+](=O)[O-])cc1                  309.7
C-N   O=C(O)C(Cc1cc[c]cc1)C(F)F + O=[N+][O-]                         308.0

O=C(O)C(Cc1ccc([N+](=O)[O-])cc1)C1CC1:

bond  radicals formed                                                bond dissociation enthalpy (kJ/mol)
C-H   O=C(O)C(Cc1c[c]c([N+](=O)[O-])cc1)C1CC1 + hydrogen atom, [H]   482.9
C-H   O=C(O)C(Cc1[c]cc([N+](=O)[O-])cc1)C1CC1 + hydrogen atom, [H]   473.3
C-O   O=[C]C(Cc1ccc([N+](=O)[O-])cc1)C1CC1 + hydroxyl radical, [OH]  461.6
O-H   [O]C(=O)C(Cc1ccc([N+](=O)[O-])cc1)C1CC1 + hydrogen atom, [H]   460.9
C-H   O=C(O)C(Cc1ccc([N+](=O)[O-])cc1)C1[CH]C1 + hydrogen atom, [H]  456.1
C-H   O=C(O)C(Cc1ccc([N+](=O)[O-])cc1)[C]1CC1 + hydrogen atom, [H]   447.7
C-C   [CH2]C(C(=O)O)C1CC1 + O=[N+]([O-])c1cc[c]cc1                   443.6
C-C   O=C(O)[CH]Cc1ccc([N+](=O)[O-])cc1 + [CH]1CC1                   389.4
C-C   O=[C]O + O=[N+]([O-])c1ccc(C[CH]C2CC2)cc1                      377.1
C-H   O=C(O)[C](Cc1ccc([N+](=O)[O-])cc1)C1CC1 + hydrogen atom, [H]   375.5
C-H   O=C(O)C([CH]c1ccc([N+](=O)[O-])cc1)C1CC1 + hydrogen atom, [H]  374.1
C-N   O=C(O)C(Cc1cc[c]cc1)C1CC1 + O=[N+][O-]                         310.9
C-C   O=C(O)[CH]C1CC1 + [CH2]c1ccc([N+](=O)[O-])cc1                  283.2

O=C(O)C(Cc1cccs1)C(F)(F)F:

bond  radicals formed                                    bond dissociation enthalpy (kJ/mol)
C-F   O=C(O)C(Cc1cccs1)[C](F)F + fluorine atom, [F]      529.5
C-H   O=C(O)C(Cc1cc[c]s1)C(F)(F)F + hydrogen atom, [H]   493.0
C-H   O=C(O)C(Cc1[c]ccs1)C(F)(F)F + hydrogen atom, [H]   485.3
C-H   O=C(O)C(Cc1c[c]cs1)C(F)(F)F + hydrogen atom, [H]   483.5
O-H   [O]C(=O)C(Cc1cccs1)C(F)(F)F + hydrogen atom, [H]   464.9
C-O   O=[C]C(Cc1cccs1)C(F)(F)F + hydroxyl radical, [OH]  461.5
C-C   [CH2]C(C(=O)O)C(F)(F)F + [c]1cccs1                 458.7
C-H   O=C(O)[C](Cc1cccs1)C(F)(F)F + hydrogen atom, [H]   404.7
C-C   O=C(O)[CH]Cc1cccs1 + F[C](F)F                      378.4
C-C   O=[C]O + FC(F)(F)[CH]Cc1cccs1                      377.7
C-H   O=C(O)C([CH]c1cccs1)C(F)(F)F + hydrogen atom, [H]  364.2
C-C   O=C(O)[CH]C(F)(F)F + [CH2]c1cccs1                  311.7

O=C(O)C(Cc1ccncc1)c1ccccc1:

bond  radicals formed                                     bond dissociation enthalpy (kJ/mol)
C-H   O=C(O)C(Cc1ccncc1)c1[c]cccc1 + hydrogen atom, [H]   473.5
C-H   O=C(O)C(Cc1ccncc1)c1cc[c]cc1 + hydrogen atom, [H]   472.8
C-H   O=C(O)C(Cc1[c]cncc1)c1ccccc1 + hydrogen atom, [H]   472.7
C-H   O=C(O)C(Cc1ccncc1)c1c[c]ccc1 + hydrogen atom, [H]   471.9
O-H   [O]C(=O)C(Cc1ccncc1)c1ccccc1 + hydrogen atom, [H]   460.9
C-O   O=[C]C(Cc1ccncc1)c1ccccc1 + hydroxyl radical, [OH]  457.0
C-H   O=C(O)C(Cc1c[c]ncc1)c1ccccc1 + hydrogen atom, [H]   448.8
C-C   [CH2]C(C(=O)O)c1ccccc1 + [c]1ccncc1                 437.0
C-C   O=C(O)[CH]Cc1ccncc1 + phenyl radical, [c]1ccccc1    403.3
C-H   O=C(O)C([CH]c1ccncc1)c1ccccc1 + hydrogen atom, [H]  388.9
C-H   O=C(O)[C](Cc1ccncc1)c1ccccc1 + hydrogen atom, [H]   361.1
C-C   O=[C]O + [CH](Cc1ccncc1)c1ccccc1                    337.3
C-C   O=C(O)[CH]c1ccccc1 + [CH2]c1ccncc1                  263.8

O=C(O)C(Cl)CB(O)O:

bond  radicals formed                            bond dissociation enthalpy (kJ/mol)
B-O   O=C(O)C(Cl)C[B]O + hydroxyl radical, [OH]  625.2
O-H   [O]B(O)CC(Cl)C(=O)O + hydrogen atom, [H]   482.5
O-H   [O]C(=O)C(Cl)CB(O)O + hydrogen atom, [H]   463.4
C-O   O=[C]C(Cl)CB(O)O + hydroxyl radical, [OH]  459.8
C-B   [CH2]C(Cl)C(=O)O + O[B]O                   439.0
C-H   O=C(O)C(Cl)[CH]B(O)O + hydrogen atom, [H]  405.2
C-C   O=[C]O + OB(O)C[CH]Cl                      360.0
C-H   O=C(O)[C](Cl)CB(O)O + hydrogen atom, [H]   359.1
C-C   O=C(O)[CH]Cl + [CH2]B(O)O                  331.7
C-Cl  O=C(O)[CH]CB(O)O + chlorine atom, [Cl]     294.5

O=C(O)C(Cl)CC(F)(F)F:

bond  radicals formed                               bond dissociation enthalpy (kJ/mol)
C-F   O=C(O)C(Cl)C[C](F)F + fluorine atom, [F]      527.7
O-H   [O]C(=O)C(Cl)CC(F)(F)F + hydrogen atom, [H]   463.8
C-O   O=[C]C(Cl)CC(F)(F)F + hydroxyl radical, [OH]  459.1
C-H   O=C(O)C(Cl)[CH]C(F)(F)F + hydrogen atom, [H]  429.8
C-C   [CH2]C(Cl)C(=O)O + F[C](F)F                   408.7
C-H   O=C(O)[C](Cl)CC(F)(F)F + hydrogen atom, [H]   372.0
C-C   O=[C]O + FC(F)(F)C[CH]Cl                      354.5
C-C   O=C(O)[CH]Cl + [CH2]C(F)(F)F                  342.4
C-Cl  O=C(O)[CH]CC(F)(F)F + chlorine atom, [Cl]     304.6